## Bond dissociation enthalpies (computed, isolated molecules, 298.15 K, from a machine-learned potential, ±1.9 kJ/mol)

### COC(O)C(C)O

{"bond": "C-O", "radicals_formed": "[CH3] + CC(O)C([O])O", "bond_dissociation_enthalpy_kj_per_mol": 350.3}
{"bond": "C-C", "radicals_formed": "COC(O)[CH]O + [CH3]", "bond_dissociation_enthalpy_kj_per_mol": 368.7}
{"bond": "C-C", "radicals_formed": "CO[CH]O + C[CH]O", "bond_dissociation_enthalpy_kj_per_mol": 370.5}
{"bond": "C-O", "radicals_formed": "C[O] + CC(O)[CH]O", "bond_dissociation_enthalpy_kj_per_mol": 388.5}
{"bond": "C-H", "radicals_formed": "COC(O)[C](C)O + [H]", "bond_dissociation_enthalpy_kj_per_mol": 396.1}
{"bond": "C-H", "radicals_formed": "[CH2]OC(O)C(C)O + [H]", "bond_dissociation_enthalpy_kj_per_mol": 406.8}
{"bond": "C-H", "radicals_formed": "CO[C](O)C(C)O + [H]", "bond_dissociation_enthalpy_kj_per_mol": 409.6}
{"bond": "C-O", "radicals_formed": "C[CH]C(O)OC + [OH]", "bond_dissociation_enthalpy_kj_per_mol": 413.5}
{"bond": "C-O", "radicals_formed": "CO[CH]C(C)O + [OH]", "bond_dissociation_enthalpy_kj_per_mol": 423.7}
{"bond": "C-H", "radicals_formed": "[CH2]C(O)C(O)OC + [H]", "bond_dissociation_enthalpy_kj_per_mol": 431.6}
{"bond": "O-H", "radicals_formed": "COC([O])C(C)O + [H]", "bond_dissociation_enthalpy_kj_per_mol": 446.7}
{"bond": "O-H", "radicals_formed": "COC(O)C(C)[O] + [H]", "bond_dissociation_enthalpy_kj_per_mol": 451.8}

### COC(O)C(O)CO

{"bond": "C-O", "radicals_formed": "[CH3] + [O]C(O)C(O)CO", "bond_dissociation_enthalpy_kj_per_mol": 356.8}
{"bond": "C-C", "radicals_formed": "COC(O)[CH]O + [CH2]O", "bond_dissociation_enthalpy_kj_per_mol": 363.8}
{"bond": "C-C", "radicals_formed": "CO[CH]O + O[CH]CO", "bond_dissociation_enthalpy_kj_per_mol": 372.4}
{"bond": "C-O", "radicals_formed": "C[O] + O[CH]C(O)CO", "bond_dissociation_enthalpy_kj_per_mol": 380.0}
{"bond": "C-H", "radicals_formed": "CO[C](O)C(O)CO + [H]", "bond_dissociation_enthalpy_kj_per_mol": 403.4}
{"bond": "C-H", "radicals_formed": "COC(O)[C](O)CO + [H]", "bond_dissociation_enthalpy_kj_per_mol": 404.9}
{"bond": "C-H", "radicals_formed": "COC(O)C(O)[CH]O + [H]", "bond_dissociation_enthalpy_kj_per_mol": 407.8}
{"bond": "C-H", "radicals_formed": "[CH2]OC(O)C(O)CO + [H]", "bond_dissociation_enthalpy_kj_per_mol": 408.8}
{"bond": "C-O", "radicals_formed": "[CH2]C(O)C(O)OC + [OH]", "bond_dissociation_enthalpy_kj_per_mol": 409.2}
{"bond": "C-O", "radicals_formed": "COC(O)[CH]CO + [OH]", "bond_dissociation_enthalpy_kj_per_mol": 421.4}
{"bond": "C-O", "radicals_formed": "CO[CH]C(O)CO + [OH]", "bond_dissociation_enthalpy_kj_per_mol": 427.3}
{"bond": "O-H", "radicals_formed": "COC([O])C(O)CO + [H]", "bond_dissociation_enthalpy_kj_per_mol": 450.4}
{"bond": "O-H", "radicals_formed": "COC(O)C(O)C[O] + [H]", "bond_dissociation_enthalpy_kj_per_mol": 452.5}
{"bond": "O-H", "radicals_formed": "COC(O)C([O])CO + [H]", "bond_dissociation_enthalpy_kj_per_mol": 458.6}

### CS(=O)(=O)CC(O)CO

{"bond": "C-S", "radicals_formed": "[CH3] + O=[S](=O)CC(O)CO", "bond_dissociation_enthalpy_kj_per_mol": 305.7}
{"bond": "C-S", "radicals_formed": "C[S](=O)=O + [CH2]C(O)CO", "bond_dissociation_enthalpy_kj_per_mol": 310.6}
{"bond": "C-C", "radicals_formed": "CS(=O)(=O)C[CH]O + [CH2]O", "bond_dissociation_enthalpy_kj_per_mol": 346.5}
{"bond": "C-H", "radicals_formed": "CS(=O)(=O)C[C](O)CO + [H]", "bond_dissociation_enthalpy_kj_per_mol": 380.9}
{"bond": "C-C", "radicals_formed": "[CH2]S(C)(=O)=O + O[CH]CO", "bond_dissociation_enthalpy_kj_per_mol": 381.6}
{"bond": "C-O", "radicals_formed": "CS(=O)(=O)C[CH]CO + [OH]", "bond_dissociation_enthalpy_kj_per_mol": 397.9}
{"bond": "C-H", "radicals_formed": "CS(=O)(=O)CC(O)[CH]O + [H]", "bond_dissociation_enthalpy_kj_per_mol": 399.2}
{"bond": "C-O", "radicals_formed": "[CH2]C(O)CS(C)(=O)=O + [OH]", "bond_dissociation_enthalpy_kj_per_mol": 406.2}
{"bond": "C-H", "radicals_formed": "CS(=O)(=O)[CH]C(O)CO + [H]", "bond_dissociation_enthalpy_kj_per_mol": 421.4}
{"bond": "C-H", "radicals_formed": "[CH2]S(=O)(=O)CC(O)CO + [H]", "bond_dissociation_enthalpy_kj_per_mol": 438.1}
{"bond": "O-H", "radicals_formed": "CS(=O)(=O)CC(O)C[O] + [H]", "bond_dissociation_enthalpy_kj_per_mol": 445.5}
{"bond": "O-H", "radicals_formed": "CS(=O)(=O)CC([O])CO + [H]", "bond_dissociation_enthalpy_kj_per_mol": 450.2}

### CSC(O)C(O)CCl

{"bond": "C-S", "radicals_formed": "C[S] + O[CH]C(O)CCl", "bond_dissociation_enthalpy_kj_per_mol": 291.4}
{"bond": "C-S", "radicals_formed": "[CH3] + OC([S])C(O)CCl", "bond_dissociation_enthalpy_kj_per_mol": 314.1}
{"bond": "C-C", "radicals_formed": "CS[CH]O + O[CH]CCl", "bond_dissociation_enthalpy_kj_per_mol": 336.2}
{"bond": "C-Cl", "radicals_formed": "[CH2]C(O)C(O)SC + [Cl]", "bond_dissociation_enthalpy_kj_per_mol": 354.6}
{"bond": "C-C", "radicals_formed": "CSC(O)[CH]O + [CH2]Cl", "bond_dissociation_enthalpy_kj_per_mol": 355.4}
{"bond": "C-O", "radicals_formed": "CS[CH]C(O)CCl + [OH]", "bond_dissociation_enthalpy_kj_per_mol": 378.8}
{"bond": "C-H", "radicals_formed": "CSC(O)[C](O)CCl + [H]", "bond_dissociation_enthalpy_kj_per_mol": 382.8}
{"bond": "C-H", "radicals_formed": "CS[C](O)C(O)CCl + [H]", "bond_dissociation_enthalpy_kj_per_mol": 383.6}
{"bond": "C-O", "radicals_formed": "CSC(O)[CH]CCl + [OH]", "bond_dissociation_enthalpy_kj_per_mol": 398.0}
{"bond": "C-H", "radicals_formed": "[CH2]SC(O)C(O)CCl + [H]", "bond_dissociation_enthalpy_kj_per_mol": 398.9}
{"bond": "C-H", "radicals_formed": "CSC(O)C(O)[CH]Cl + [H]", "bond_dissociation_enthalpy_kj_per_mol": 414.1}
{"bond": "O-H", "radicals_formed": "CSC([O])C(O)CCl + [H]", "bond_dissociation_enthalpy_kj_per_mol": 427.6}
{"bond": "O-H", "radicals_formed": "CSC(O)C([O])CCl + [H]", "bond_dissociation_enthalpy_kj_per_mol": 449.9}

### N#CCC(O)C(O)C=O

{"bond": "C-C", "radicals_formed": "N#CC[CH]O + O=C[CH]O", "bond_dissociation_enthalpy_kj_per_mol": 292.5}
{"bond": "C-C", "radicals_formed": "[CH2]C#N + O=CC(O)[CH]O", "bond_dissociation_enthalpy_kj_per_mol": 333.4}
{"bond": "C-H", "radicals_formed": "N#CCC(O)[C](O)C=O + [H]", "bond_dissociation_enthalpy_kj_per_mol": 339.9}
{"bond": "C-C", "radicals_formed": "N#CCC(O)[CH]O + [CH]=O", "bond_dissociation_enthalpy_kj_per_mol": 341.6}
{"bond": "C-O", "radicals_formed": "N#CCC(O)[CH]C=O + [OH]", "bond_dissociation_enthalpy_kj_per_mol": 375.6}
{"bond": "C-H", "radicals_formed": "N#CCC(O)C(O)[C]=O + [H]", "bond_dissociation_enthalpy_kj_per_mol": 387.0}
{"bond": "C-H", "radicals_formed": "N#C[CH]C(O)C(O)C=O + [H]", "bond_dissociation_enthalpy_kj_per_mol": 397.3}
{"bond": "C-H", "radicals_formed": "N#CC[C](O)C(O)C=O + [H]", "bond_dissociation_enthalpy_kj_per_mol": 399.0}
{"bond": "C-O", "radicals_formed": "N#CC[CH]C(O)C=O + [OH]", "bond_dissociation_enthalpy_kj_per_mol": 413.4}
{"bond": "O-H", "radicals_formed": "N#CCC(O)C([O])C=O + [H]", "bond_dissociation_enthalpy_kj_per_mol": 458.7}
{"bond": "O-H", "radicals_formed": "N#CCC([O])C(O)C=O + [H]", "bond_dissociation_enthalpy_kj_per_mol": 460.3}
{"bond": "C-C", "radicals_formed": "[C]#N + [CH2]C(O)C(O)C=O", "bond_dissociation_enthalpy_kj_per_mol": 506.6}

### N#CCC(O)C(O)F

{"bond": "C-C", "radicals_formed": "[CH2]C#N + O[CH]C(O)F", "bond_dissociation_enthalpy_kj_per_mol": 336.1}
{"bond": "C-C", "radicals_formed": "N#CC[CH]O + O[CH]F", "bond_dissociation_enthalpy_kj_per_mol": 377.5}
{"bond": "C-H", "radicals_formed": "N#C[CH]C(O)C(O)F + [H]", "bond_dissociation_enthalpy_kj_per_mol": 397.6}
{"bond": "C-H", "radicals_formed": "N#CC[C](O)C(O)F + [H]", "bond_dissociation_enthalpy_kj_per_mol": 400.6}
{"bond": "C-O", "radicals_formed": "N#CC[CH]C(O)F + [OH]", "bond_dissociation_enthalpy_kj_per_mol": 415.3}
{"bond": "C-H", "radicals_formed": "N#CCC(O)[C](O)F + [H]", "bond_dissociation_enthalpy_kj_per_mol": 422.2}
{"bond": "O-H", "radicals_formed": "N#CCC(O)C([O])F + [H]", "bond_dissociation_enthalpy_kj_per_mol": 446.0}
{"bond": "C-O", "radicals_formed": "N#CCC(O)[CH]F + [OH]", "bond_dissociation_enthalpy_kj_per_mol": 447.3}
{"bond": "O-H", "radicals_formed": "N#CCC([O])C(O)F + [H]", "bond_dissociation_enthalpy_kj_per_mol": 455.3}
{"bond": "C-F", "radicals_formed": "N#CCC(O)[CH]O + [F]", "bond_dissociation_enthalpy_kj_per_mol": 493.4}
{"bond": "C-C", "radicals_formed": "[C]#N + [CH2]C(O)C(O)F", "bond_dissociation_enthalpy_kj_per_mol": 503.4}

### NC(=O)CC(O)CO

{"bond": "C-C", "radicals_formed": "NC(=O)C[CH]O + [CH2]O", "bond_dissociation_enthalpy_kj_per_mol": 356.7}
{"bond": "C-C", "radicals_formed": "[CH2]C(N)=O + O[CH]CO", "bond_dissociation_enthalpy_kj_per_mol": 363.0}
{"bond": "C-C", "radicals_formed": "N[C]=O + [CH2]C(O)CO", "bond_dissociation_enthalpy_kj_per_mol": 382.0}
{"bond": "C-H", "radicals_formed": "NC(=O)C[C](O)CO + [H]", "bond_dissociation_enthalpy_kj_per_mol": 394.2}
{"bond": "C-H", "radicals_formed": "NC(=O)CC(O)[CH]O + [H]", "bond_dissociation_enthalpy_kj_per_mol": 400.1}
{"bond": "C-H", "radicals_formed": "NC(=O)[CH]C(O)CO + [H]", "bond_dissociation_enthalpy_kj_per_mol": 404.4}
{"bond": "C-O", "radicals_formed": "[CH2]C(O)CC(N)=O + [OH]", "bond_dissociation_enthalpy_kj_per_mol": 407.5}
{"bond": "C-O", "radicals_formed": "NC(=O)C[CH]CO + [OH]", "bond_dissociation_enthalpy_kj_per_mol": 411.1}
{"bond": "C-N", "radicals_formed": "[NH2] + O=[C]CC(O)CO", "bond_dissociation_enthalpy_kj_per_mol": 423.0}
{"bond": "O-H", "radicals_formed": "NC(=O)CC(O)C[O] + [H]", "bond_dissociation_enthalpy_kj_per_mol": 446.3}
{"bond": "O-H", "radicals_formed": "NC(=O)CC([O])CO + [H]", "bond_dissociation_enthalpy_kj_per_mol": 449.8}
{"bond": "N-H", "radicals_formed": "[NH]C(=O)CC(O)CO + [H]", "bond_dissociation_enthalpy_kj_per_mol": 476.7}

### NCCC(O)C(O)CF

{"bond": "C-C", "radicals_formed": "NCC[CH]O + O[CH]CF", "bond_dissociation_enthalpy_kj_per_mol": 350.6}
{"bond": "C-C", "radicals_formed": "[CH2]N + [CH2]C(O)C(O)CF", "bond_dissociation_enthalpy_kj_per_mol": 361.8}
{"bond": "C-C", "radicals_formed": "NCCC(O)[CH]O + [CH2]F", "bond_dissociation_enthalpy_kj_per_mol": 372.0}
{"bond": "C-N", "radicals_formed": "[NH2] + [CH2]CC(O)C(O)CF", "bond_dissociation_enthalpy_kj_per_mol": 373.8}
{"bond": "C-C", "radicals_formed": "[CH2]CN + O[CH]C(O)CF", "bond_dissociation_enthalpy_kj_per_mol": 378.3}
{"bond": "C-H", "radicals_formed": "NCCC(O)[C](O)CF + [H]", "bond_dissociation_enthalpy_kj_per_mol": 388.3}
{"bond": "C-H", "radicals_formed": "N[CH]CC(O)C(O)CF + [H]", "bond_dissociation_enthalpy_kj_per_mol": 393.9}
{"bond": "C-H", "radicals_formed": "NCC[C](O)C(O)CF + [H]", "bond_dissociation_enthalpy_kj_per_mol": 394.7}
{"bond": "C-O", "radicals_formed": "NCC[CH]C(O)CF + [OH]", "bond_dissociation_enthalpy_kj_per_mol": 407.6}
{"bond": "C-O", "radicals_formed": "NCCC(O)[CH]CF + [OH]", "bond_dissociation_enthalpy_kj_per_mol": 414.6}
{"bond": "C-H", "radicals_formed": "NC[CH]C(O)C(O)CF + [H]", "bond_dissociation_enthalpy_kj_per_mol": 419.3}
{"bond": "C-H", "radicals_formed": "NCCC(O)C(O)[CH]F + [H]", "bond_dissociation_enthalpy_kj_per_mol": 424.6}
{"bond": "N-H", "radicals_formed": "[NH]CCC(O)C(O)CF + [H]", "bond_dissociation_enthalpy_kj_per_mol": 425.1}
{"bond": "O-H", "radicals_formed": "NCCC([O])C(O)CF + [H]", "bond_dissociation_enthalpy_kj_per_mol": 453.1}
{"bond": "O-H", "radicals_formed": "NCCC(O)C([O])CF + [H]", "bond_dissociation_enthalpy_kj_per_mol": 458.2}
{"bond": "C-F", "radicals_formed": "[CH2]C(O)C(O)CCN + [F]", "bond_dissociation_enthalpy_kj_per_mol": 474.2}